A relaxed molecule, calculated positions (Å). Atoms in no particular order

atom x y z
H1 -0.26 -1.90 0.50
H2 -1.62 1.59 0.65
H3 2.88 1.27 -2.86
H4 -2.06 -0.03 3.27
C5 1.01 -0.95 -1.53
H6 -0.92 1.99 2.29
N7 2.00 1.05 -2.43
H8 1.93 -0.83 -3.40
C9 -0.40 -0.83 0.33
C10 -1.27 1.23 1.61
H11 0.24 -0.21 2.32
H12 -2.77 -0.41 1.64
C13 -1.95 0.02 2.20
C14 1.67 -0.31 -2.49
H15 -1.30 -0.70 -0.29
C16 -0.57 -0.10 1.62
O17 0.73 -0.30 -0.35
H18 1.95 1.41 -1.49
H19 0.71 -1.99 -1.61

Bonds of each atom but hydrogen, with their lengths:
C5: C14 1.33, O17 1.38, H19 1.09
N7: H3 1.00, C14 1.40, H18 1.01
C9: H1 1.09, H15 1.10, C16 1.49, O17 1.42
C10: H2 1.08, H6 1.08, C13 1.51, C16 1.50
C13: H4 1.08, C10 1.51, H12 1.08, C16 1.50
C14: C5 1.33, N7 1.40, H8 1.08
C16: C9 1.49, C10 1.50, H11 1.08, C13 1.50
O17: C5 1.38, C9 1.42

Double bond: C5=C14

C14=C5 Z: N7 and O17 on the same side

SMILES: N/C=C\OCC1CC1

Atoms in the order of the SMILES: N7, C14, C5, O17, C9, C16, C10, C13